# Proton affinities, computed (isolated molecules, 298.15 K, machine-learned potential, ±0.5 kcal/mol)

## C#Cc1ccccc1NC(C)=O

ion formed	atom	proton affinity (kcal/mol)
C#Cc1ccccc1NC(C)=[OH+]	O	213.0

## CP(C)C(C=O)CCF

ion formed	atom	proton affinity (kcal/mol)
C[PH+](C)C(C=O)CCF	P	224.3
CP(C)C(C=[OH+])CCF	O	202.1

## CC(C)COc1cccc(C2CC2)c1

ion formed	atom	proton affinity (kcal/mol)
CC(C)C[OH+]c1cccc(C2CC2)c1	O	195.2